# Bond lengths and angles (calculated, isolated molecules, atoms numbered as in the SMILES, hydrogens last)

## CC(=O)[C@@]1([C@@](O)(CN)Nc2ccccc2)CCNC1

bond     length (Å)
C1-C2    1.510
C2=O3    1.217
C2-C4    1.523
C4-C5    1.547
C5-O6    1.401
C5-C7    1.551
C7-N8    1.466
C5-N9    1.476
N9-C10   1.413
C10:C11  1.399
C11:C12  1.388
C12:C13  1.393
C13:C14  1.390
C14:C15  1.392
C4-C16   1.556
C16-C17  1.523
C17-N18  1.463
N18-C19  1.461
C19-C4   1.554
C15:C10  1.398

angle       value (degrees)
C1-C2-O3    119.7
C1-C2-C4    117.3
O3-C2-C4    122.9
C2-C4-C5    113.1
C2-C4-C16   110.2
C2-C4-C19   108.5
C5-C4-C16   110.2
C5-C4-C19   111.0
C16-C4-C19  103.3
C4-C5-O6    106.9
C4-C5-C7    112.7
C4-C5-N9    107.5
O6-C5-C7    108.1
O6-C5-N9    110.0

## CC(=O)[C@@]1([C@](O)(CN)Nc2ccccc2)CCNC1

bond     length (Å)
C1-C2    1.510
C2=O3    1.214
C2-C4    1.537
C4-C5    1.552
C5-O6    1.414
C5-C7    1.546
C7-N8    1.464
C5-N9    1.468
N9-C10   1.428
C10:C11  1.395
C11:C12  1.391
C12:C13  1.391
C13:C14  1.392
C14:C15  1.391
C4-C16   1.552
C16-C17  1.533
C17-N18  1.462
N18-C19  1.463
C19-C4   1.555
C15:C10  1.395

angle       value (degrees)
C1-C2-O3    119.8
C1-C2-C4    119.5
O3-C2-C4    120.7
C2-C4-C5    107.4
C2-C4-C16   110.7
C2-C4-C19   111.2
C5-C4-C16   113.5
C5-C4-C19   111.0
C16-C4-C19  103.1
C4-C5-O6    107.8
C4-C5-C7    111.0
C4-C5-N9    107.7
O6-C5-C7    108.0
O6-C5-N9    111.7

## CC(=O)[C@@]1([C@@H](O)C2CNC2)C[C@@]2(N)COC[C@@](Cl)(B(O)O)[C@@H]2O1

bond      length (Å)
C1-C2     1.500
C2=O3     1.217
C2-C4     1.531
C4-C5     1.547
C5-O6     1.414
C5-C7     1.505
C7-C8     1.540
C8-N9     1.483
N9-C10    1.485
C4-C11    1.559
C11-C12   1.530
C12-N13   1.456
C12-C14   1.524
C14-O15   1.426
O15-C16   1.414
C16-C17   1.544
C17-Cl18  1.804
C17-B19   1.600
B19-O20   1.349
B19-O21   1.362
C17-C22   1.514
C22-O23   1.407
O23-C4    1.433
C10-C7    1.536
C22-C12   1.527

angle       value (degrees)
C1-C2-O3    122.3
C1-C2-C4    118.5
O3-C2-C4    119.1
C2-C4-C5    105.4
C2-C4-C11   111.0
C2-C4-O23   109.8
C5-C4-C11   114.6
C5-C4-O23   109.1
C11-C4-O23  107.0
C4-C5-O6    110.0
C4-C5-C7    114.1
O6-C5-C7    107.2
C5-C7-C8    116.1
C5-C7-C10   119.6

## CC(=O)[C@@]1(C)[C@@H](NC(C)C)C[C@H]2C[C@H]21

bond     length (Å)
C1-C2    1.504
C2=O3    1.216
C2-C4    1.523
C4-C5    1.536
C4-C6    1.558
C6-N7    1.464
N7-C8    1.466
C8-C9    1.520
C8-C10   1.527
C6-C11   1.541
C11-C12  1.513
C12-C13  1.504
C13-C14  1.505
C14-C4   1.519
C14-C12  1.504

angle      value (degrees)
C1-C2-O3   121.3
C1-C2-C4   118.0
O3-C2-C4   120.6
C2-C4-C5   106.0
C2-C4-C6   112.8
C2-C4-C14  115.0
C5-C4-C6   109.0
C5-C4-C14  108.5
C6-C4-C14  105.5
C4-C6-N7   111.1
C4-C6-C11  103.8
N7-C6-C11  112.0
C6-N7-C8   116.4
N7-C8-C9   107.4

## CC(=O)[C@@]1(C)C[C@@H](F)C[C@@H](C#N)O1

bond     length (Å)
C1-C2    1.500
C2=O3    1.210
C2-C4    1.535
C4-C5    1.523
C4-C6    1.536
C6-C7    1.513
C7-F8    1.388
C7-C9    1.512
C9-C10   1.527
C10-C11  1.469
C11#N12  1.155
C10-O13  1.413
O13-C4   1.432

angle      value (degrees)
C1-C2-O3   122.9
C1-C2-C4   118.4
O3-C2-C4   118.6
C2-C4-C5   109.0
C2-C4-C6   106.7
C2-C4-O13  106.2
C5-C4-C6   113.0
C5-C4-O13  111.6
C6-C4-O13  109.9
C4-C6-C7   111.1
C6-C7-F8   109.0
C6-C7-C9   110.6
F8-C7-C9   108.9
C7-C9-C10  108.5

## CC(=O)[C@@]1(C)C[C@@H](F)C[C@H](C#N)O1

bond     length (Å)
C1-C2    1.508
C2=O3    1.208
C2-C4    1.542
C4-C5    1.523
C4-C6    1.531
C6-C7    1.514
C7-F8    1.401
C7-C9    1.512
C9-C10   1.526
C10-C11  1.467
C11#N12  1.155
C10-O13  1.418
O13-C4   1.421

angle      value (degrees)
C1-C2-O3   121.6
C1-C2-C4   117.8
O3-C2-C4   120.6
C2-C4-C5   107.5
C2-C4-C6   113.0
C2-C4-O13  111.0
C5-C4-C6   110.8
C5-C4-O13  104.5
C6-C4-O13  109.7
C4-C6-C7   112.1
C6-C7-F8   108.3
C6-C7-C9   111.7
F8-C7-C9   108.1
C7-C9-C10  109.5